Reaction energies (computed, gas phase, 298.15 K, ±0.02 to 0.06 eV)

reaction: type; heat of reaction (eV); Gibbs energy of reaction (eV)
CC(Cl)COc1nnns1 ⇌ C=CCOc1nnns1 + Cl: reverse of the addition of hydrogen chloride to the C=C bond; 0.765; 0.286
CCCOc1nnns1 ⇌ C=CCOc1nnns1 + [H][H]: reverse of the hydrogenation of the C=C bond; 1.396; 1.023
BrCCCOc1nnns1 ⇌ C=CCOc1nnns1 + Br: reverse of the addition of hydrogen bromide to the C=C bond; 0.797; 0.314
OCCCOc1nnns1 ⇌ C=CCOc1nnns1 + O: reverse of the addition of water to the C=C bond; 0.429; -0.055
C=C + CCOc1nnns1 ⇌ C=CCOc1nnns1 + C: reverse of the exchange of groups with methane; -0.127; -0.082
BrCC(Br)COc1nnns1 ⇌ C=CCOc1nnns1 + BrBr: reverse of the addition of bromine to the C=C bond; 1.243; 0.726
ClCCCOc1nnns1 ⇌ C=CCOc1nnns1 + Cl: reverse of the addition of hydrogen chloride to the C=C bond; 0.705; 0.229
C1=CCC(COc2nnns2)CC1 ⇌ C=CCOc1nnns1 + C=CC=C: reverse of the Diels-Alder reaction with 1,3-butadiene; 1.802; 1.154
CP(CCCCl)C1CCCCC1 ⇌ C=CCP(C)C1CCCCC1 + Cl: reverse of the addition of hydrogen chloride to the C=C bond; 0.593; 0.139
CC(Cl)CP(C)C1CCCCC1 ⇌ C=CCP(C)C1CCCCC1 + Cl: reverse of the addition of hydrogen chloride to the C=C bond; 0.700; 0.227
CC(Br)CP(C)C1CCCCC1 ⇌ C=CCP(C)C1CCCCC1 + Br: reverse of the addition of hydrogen bromide to the C=C bond; 0.798; 0.331
C=CC + CP(C)C1CCCCC1 ⇌ C=CCP(C)C1CCCCC1 + C: reverse of the exchange of groups with methane; -0.102; 0.003
CC(O)CP(C)C1CCCCC1 ⇌ C=CCP(C)C1CCCCC1 + O: reverse of the addition of water to the C=C bond; 0.511; 0.021
CP(CCCBr)C1CCCCC1 ⇌ C=CCP(C)C1CCCCC1 + Br: reverse of the addition of hydrogen bromide to the C=C bond; 0.689; 0.223
C=CC(Cl)P(C)C1CCCCC1 + Cl ⇌ C=CCP(C)C1CCCCC1 + ClCl: reverse of the chlorination of a saturated carbon; 1.245; 1.222
CP(CCCO)C1CCCCC1 ⇌ C=CCP(C)C1CCCCC1 + O: reverse of the addition of water to the C=C bond; 0.304; -0.158
C=CCS(=O)(=O)C1C(Cl)CSc2nnc(C)c(S)c2C1C(C)=O + Cl ⇌ C=CCS(=O)(=O)C1CCSc2nnc(C)c(S)c2C1C(C)=O + ClCl: reverse of the chlorination of a saturated carbon; 1.152; 1.108
CC(=O)C1c2c(nnc(C)c2S)SCCC1S(=O)(=O)CC(C)Br ⇌ C=CCS(=O)(=O)C1CCSc2nnc(C)c(S)c2C1C(C)=O + Br: reverse of the addition of hydrogen bromide to the C=C bond; 0.644; 0.155
CC(=O)C1c2c(nnc(C)c2S)SCCC1S(=O)(=O)CC(C)O ⇌ C=CCS(=O)(=O)C1CCSc2nnc(C)c(S)c2C1C(C)=O + O: reverse of the addition of water to the C=C bond; 0.577; 0.079
C=CCS(=O)(=O)C1CCSc2nnc(C)c(S)c2C1C(C)(O)O ⇌ C=CCS(=O)(=O)C1CCSc2nnc(C)c(S)c2C1C(C)=O + O: reverse of the hydration of the carbonyl group; -0.121; -0.669
C=C + CCS(=O)(=O)C1CCSc2nnc(C)c(S)c2C1C(C)=O ⇌ C=CCS(=O)(=O)C1CCSc2nnc(C)c(S)c2C1C(C)=O + C: reverse of the exchange of groups with methane; -0.196; -0.148
C=CCS(=O)(=O)C1CCSc2nnc(C)c(S)c2C1C(C)O ⇌ C=CCS(=O)(=O)C1CCSc2nnc(C)c(S)c2C1C(C)=O + [H][H]: reverse of the hydrogenation of the C=O bond; 0.386; 0.013
CCCS(=O)(=O)C1CCSc2nnc(C)c(S)c2C1C(C)=O ⇌ C=CCS(=O)(=O)C1CCSc2nnc(C)c(S)c2C1C(C)=O + [H][H]: reverse of the hydrogenation of the C=C bond; 1.338; 0.969
C=CC(Cl)S(=O)(=O)C1CCSc2nnc(C)c(S)c2C1C(C)=O + Cl ⇌ C=CCS(=O)(=O)C1CCSc2nnc(C)c(S)c2C1C(C)=O + ClCl: reverse of the chlorination of a saturated carbon; 0.898; 0.861
CC(Br)CS(=O)(=O)c1cccc(NCC2CCCS2)c1S(N)(=O)=O ⇌ C=CCS(=O)(=O)c1cccc(NCC2CCCS2)c1S(N)(=O)=O + Br: reverse of the addition of hydrogen bromide to the C=C bond; 0.712; 0.235
C=CCS(=O)(=O)c1cccc(NCC2(Cl)CCCS2)c1S(N)(=O)=O + Cl ⇌ C=CCS(=O)(=O)c1cccc(NCC2CCCS2)c1S(N)(=O)=O + ClCl: reverse of the chlorination of a saturated carbon; 1.209; 1.184
C=CCS(=O)(=O)c1cccc(NC)c1S(N)(=O)=O + CC1CCCS1 ⇌ C=CCS(=O)(=O)c1cccc(NCC2CCCS2)c1S(N)(=O)=O + C: reverse of the exchange of groups with methane; -0.273; -0.107
C=CC + CS(=O)(=O)c1cccc(NCC2CCCS2)c1S(N)(=O)=O ⇌ C=CCS(=O)(=O)c1cccc(NCC2CCCS2)c1S(N)(=O)=O + C: reverse of the exchange of groups with methane; -0.151; -0.047
NS(=O)(=O)c1c(NCC2CCCS2)cccc1S(=O)(=O)CCCBr ⇌ C=CCS(=O)(=O)c1cccc(NCC2CCCS2)c1S(N)(=O)=O + Br: reverse of the addition of hydrogen bromide to the C=C bond; 0.508; 0.017
CC(O)CS(=O)(=O)c1cccc(NCC2CCCS2)c1S(N)(=O)=O ⇌ C=CCS(=O)(=O)c1cccc(NCC2CCCS2)c1S(N)(=O)=O + O: reverse of the addition of water to the C=C bond; 0.358; -0.128
NS(=O)(=O)c1c(NCC2CCCS2)cccc1S(=O)(=O)CC1CC=CCC1 ⇌ C=CCS(=O)(=O)c1cccc(NCC2CCCS2)c1S(N)(=O)=O + C=CC=C: reverse of the Diels-Alder reaction with 1,3-butadiene; 1.674; 1.020
NS(=O)(=O)c1c(NCC2CCCS2)cccc1S(=O)(=O)CCCCl ⇌ C=CCS(=O)(=O)c1cccc(NCC2CCCS2)c1S(N)(=O)=O + Cl: reverse of the addition of hydrogen chloride to the C=C bond; 0.538; 0.066
ClCCCSC(Br)Sc1ccon1 ⇌ C=CCSC(Br)Sc1ccon1 + Cl: reverse of the addition of hydrogen chloride to the C=C bond; 0.596; 0.119
BrC(SCC1CC=CCC1)Sc1ccon1 ⇌ C=CCSC(Br)Sc1ccon1 + C=CC=C: reverse of the Diels-Alder reaction with 1,3-butadiene; 1.745; 1.082
BrCC(Br)CSC(Br)Sc1ccon1 ⇌ C=CCSC(Br)Sc1ccon1 + BrBr: reverse of the addition of bromine to the C=C bond; 1.201; 0.656
C=CC(Cl)SC(Br)Sc1ccon1 + Cl ⇌ C=CCSC(Br)Sc1ccon1 + ClCl: reverse of the chlorination of a saturated carbon; 1.179; 1.151
C=CCSC(Br)Sc1cc(Cl)on1 + Cl ⇌ C=CCSC(Br)Sc1ccon1 + ClCl: reverse of the chlorination of the aromatic ring; 1.123; 1.097
C=CCS(=O)C(Br)Sc1ccon1 + O ⇌ C=CCSC(Br)Sc1ccon1 + OO: reverse of the oxidation of the sulfur atom with hydrogen peroxide; 2.141; 2.087
C=CCSC(Br)Sc1nocc1[N+](=O)[O-] + O ⇌ C=CCSC(Br)Sc1ccon1 + O[N+](=O)[O-]: reverse of the nitration of the aromatic ring with nitric acid; 1.030; 0.955
CC(Br)CSC(Br)Sc1ccon1 ⇌ C=CCSC(Br)Sc1ccon1 + Br: reverse of the addition of hydrogen bromide to the C=C bond; 0.829; 0.346
BrCCCSc1conn1 ⇌ C=CCSc1conn1 + Br: reverse of the addition of hydrogen bromide to the C=C bond; 0.718; 0.227
CC(Cl)CSc1conn1 ⇌ C=CCSc1conn1 + Cl: reverse of the addition of hydrogen chloride to the C=C bond; 0.695; 0.217
C1=CCC(CSc2conn2)CC1 ⇌ C=CCSc1conn1 + C=CC=C: reverse of the Diels-Alder reaction with 1,3-butadiene; 1.674; 1.006
CC(Br)CSc1conn1 ⇌ C=CCSc1conn1 + Br: reverse of the addition of hydrogen bromide to the C=C bond; 0.745; 0.254
CCCSc1conn1 ⇌ C=CCSc1conn1 + [H][H]: reverse of the hydrogenation of the C=C bond; 1.287; 0.920
C=CCSc1nnoc1[N+](=O)[O-] + O ⇌ C=CCSc1conn1 + O[N+](=O)[O-]: reverse of the nitration of the aromatic ring with nitric acid; 0.760; 0.672
CC(O)CSc1conn1 ⇌ C=CCSc1conn1 + O: reverse of the addition of water to the C=C bond; 0.459; -0.062
C=C + CCSc1conn1 ⇌ C=CCSc1conn1 + C: reverse of the exchange of groups with methane; -0.243; -0.201
C[Si](C)(CCCO)c1nnsn1 ⇌ C=CC[Si](C)(C)c1nnsn1 + O: reverse of the addition of water to the C=C bond; 0.397; -0.146
C=C + CC[Si](C)(C)c1nnsn1 ⇌ C=CC[Si](C)(C)c1nnsn1 + C: reverse of the exchange of groups with methane; -0.304; -0.254
C=CC + C[Si](C)(C)c1nnsn1 ⇌ C=CC[Si](C)(C)c1nnsn1 + C: reverse of the exchange of groups with methane; -0.078; 0.016
CC(Cl)C[Si](C)(C)c1nnsn1 ⇌ C=CC[Si](C)(C)c1nnsn1 + Cl: reverse of the addition of hydrogen chloride to the C=C bond; 0.704; 0.219
C[Si](C)(CC1CC=CCC1)c1nnsn1 ⇌ C=CC[Si](C)(C)c1nnsn1 + C=CC=C: reverse of the Diels-Alder reaction with 1,3-butadiene; 1.673; 1.003
CC(O)C[Si](C)(C)c1nnsn1 ⇌ C=CC[Si](C)(C)c1nnsn1 + O: reverse of the addition of water to the C=C bond; 0.579; 0.048
C[Si](C)(CCCCl)c1nnsn1 ⇌ C=CC[Si](C)(C)c1nnsn1 + Cl: reverse of the addition of hydrogen chloride to the C=C bond; 0.597; 0.122
CCC[Si](C)(C)c1nnsn1 ⇌ C=CC[Si](C)(C)c1nnsn1 + [H][H]: reverse of the hydrogenation of the C=C bond; 1.230; 0.864